Calculated positions (Å), a relaxed molecule. Atoms in the order of the SMILES, hydrogens last

**COCOCCc1ccccc1**

{"atoms": ["C", "O", "C", "O", "C", "C", "C", "C", "C", "C", "C", "C", "H", "H", "H", "H", "H", "H", "H", "H", "H", "H", "H", "H", "H", "H"],
 "positions": [[1.912, 0.766, 1.34], [1.775, 2.002, 0.654], [0.552, 2.621, 0.912], [-0.549, 1.877, 0.476], [-0.613, 1.756, -0.936], [-1.544, 0.602, -1.265], [-0.994, -0.707, -0.769], [-1.355, -1.21, 0.48], [-0.789, -2.385, 0.963], [0.149, -3.074, 0.202], [0.513, -2.583, -1.047], [-0.055, -1.408, -1.526], [2.932, 0.43, 1.176], [1.742, 0.901, 2.412], [1.214, 0.02, 0.961], [0.401, 2.755, 1.986], [0.601, 3.586, 0.404], [-0.987, 2.69, -1.367], [0.383, 1.559, -1.338], [-1.68, 0.567, -2.347], [-2.518, 0.797, -0.814], [-2.073, -0.668, 1.079], [-1.079, -2.76, 1.935], [0.589, -3.986, 0.578], [1.237, -3.115, -1.649], [0.233, -1.03, -2.5]]}